Tautomers (computed, gas phase, 298.15 K, ±0.3 kcal/mol):

tautomer A	tautomer B	ΔH (A to B) (kcal/mol)	ΔG (A to B) (kcal/mol)
CC(=O)C=O	CC(O)=C=O	20.8	20.9
C=C(O)C=O	CC(O)=C=O	18.1	17.0
CCC(=C=O)C=[N+]([O-])O	CCC(=C=O)C[N+](=O)[O-]	-5.5	-5.7
CC=C(O)C=O	CCC(O)=C=O	21.4	20.7
CCC(=O)C=O	CCC(O)=C=O	20.9	20.8
CCCC#CO	CCCC=C=O	-29.8	-28.7